**Arch cut from germanium, Ge12H22, heated, 1.5 ps at each temperature, calculated**

{"temperature (K)": "300", "bonds left from before heating": "100%", "pieces": "1", "outcome": "holds its shape"}
{"temperature (K)": "700", "bonds left from before heating": "100%", "pieces": "1", "outcome": "holds its shape"}
{"temperature (K)": "1100", "bonds left from before heating": "100%", "pieces": "1", "outcome": "holds its shape"}
{"temperature (K)": "1600", "bonds left from before heating": "100%", "pieces": "1", "outcome": "holds its shape"}
{"temperature (K)": "2200", "bonds left from before heating": "100%", "pieces": "1", "outcome": "bends but holds"}

---

**Car cut from potassium bromide, K29Br29**

Root-mean-square spreads of the atoms along three axes (Å): as cut 6.3 × 4.4 × 3.3, relaxed 4.4 × 3.7 × 3.2

Energy released: 11.9 eV, ±2%

---

**Chair cut from lithium fluoride, Li21F21**

Root-mean-square spreads of the atoms along three axes (Å): as cut 3.3 × 2.7 × 2.4, relaxed 3.5 × 2.3 × 1.5

Energy released: 11.7 eV, ±2%